Calculated deprotonation enthalpies (isolated molecules, 298.15 K, from a machine-learned potential, ±1.8 kJ/mol)

CN=CB(O)O:

ion formed,atom,deprotonation enthalpy (kJ/mol)
CN=CB([O-])O,O,1489

CN=CC(=O)O:

ion formed,atom,deprotonation enthalpy (kJ/mol)
CN=CC(=O)[O-],O,1426